## Computed enthalpies of isomers (gas phase, 298.15 K, from a machine-learned potential, ±1.1 kJ/mol)

### C13H22N4O3

isomer	enthalpy above the lowest of these (kJ/mol)
CO[C@H]1CCC[C@@H](C(=O)NCNc2cc(CO)n[nH]2)C1	0
CO[C@H]1CCC[C@H](C(=O)NCNc2cc(CO)n[nH]2)C1	17

### C11H13NO

isomer	enthalpy above the lowest of these (kJ/mol)
c1cc([C@H]2O[C@@H]2C2CCC2)ccn1	0
c1cc([C@H]2O[C@H]2C2CCC2)ccn1	5